Geometry and vibrations, calculated (gas phase, Å, at the energy minimum):

CC(C)NC(=O)NC#N, C5H9N3O:

18
CC(C)NC(=O)NC#N
C -1.109 0.895 0.794
C 0.567 -0.817 0.331
H -0.575 0.306 -1.086
H 0.182 -1.277 1.241
N -2.024 1.814 0.230
H 1.467 -2.607 -0.445
C 0.729 -1.868 -0.751
C -2.245 1.939 -1.078
H -0.212 -2.379 -0.948
H 2.611 -0.832 1.018
H -2.535 2.376 0.889
H 1.079 -1.413 -1.679
N -0.449 0.139 -0.101
N -2.378 1.991 -2.231
O -0.991 0.842 1.998
H 2.281 0.360 -0.246
C 1.878 -0.115 0.650
H 1.725 0.645 1.413

Vibrational wavenumbers, cm⁻¹: 37, 73, 96, 105, 202, 236, 274, 316, 331, 396, 412, 424, 480, 520, 553, 679, 758, 877, 932, 939, 970, 1051, 1147, 1168, 1196, 1218, 1279, 1364, 1396, 1410, 1424, 1428, 1494, 1497, 1508, 1519, 1571, 1797, 2293, 3036, 3039, 3080, 3112, 3121, 3134, 3137, 3612, 3647
Zero-point energy: 91.9 kcal/mol
Entropy at 298.15 K (vibrations below 60 cm^-1 counted as 60): 416.3 J/(mol K)
Rotational constants (GHz): 2.511, 1.051, 0.828

O=C[C@H](O)[C@@H]1CCCNCS1, C7H13NO2S:

24
O=C[C@H](O)[C@@H]1CCCNCS1
H -0.568 -1.168 2.071
C 0.269 -0.469 2.008
H -1.368 2.453 -0.519
H 0.427 -0.074 3.014
C -0.069 0.698 1.080
C -2.026 1.327 -2.172
H -2.041 0.289 0.332
C 1.554 -1.212 1.623
H 2.347 -0.470 1.490
C 1.073 -1.437 -0.775
H 1.567 -0.480 -0.932
C -1.030 1.556 -1.062
S -0.739 -1.190 -0.918
H 0.853 1.105 0.659
O -1.722 1.458 -3.333
N 1.535 -2.052 0.436
C -1.028 0.390 -0.069
H -0.522 1.511 1.654
H 1.301 -2.084 -1.621
H -3.049 1.052 -1.871
H 0.129 1.765 -2.559
H 1.859 -1.851 2.451
H 1.004 -2.894 0.611
O 0.244 1.776 -1.598

Vibrational wavenumbers, cm⁻¹: 55, 80, 101, 155, 198, 215, 257, 273, 306, 330, 361, 414, 452, 467, 523, 601, 655, 679, 741, 748, 794, 851, 870, 917, 969, 986, 1009, 1030, 1037, 1102, 1120, 1169, 1186, 1200, 1237, 1257, 1274, 1288, 1306, 1327, 1346, 1353, 1375, 1392, 1400, 1404, 1446, 1472, 1480, 1491, 1509, 1520, 1777, 2950, 2973, 3025, 3025, 3032, 3035, 3072, 3077, 3083, 3090, 3137, 3538, 3708
Zero-point energy: 127.6 kcal/mol
Entropy at 298.15 K (vibrations below 60 cm^-1 counted as 60): 435.1 J/(mol K)
Rotational constants (GHz): 1.840, 0.636, 0.572

CC(=O)O[C@H]1CCC[C@H](C#N)C1, C9H13NO2:

25
CC(=O)O[C@H]1CCC[C@H](C#N)C1
H 1.054 -1.910 0.855
H -0.595 -2.370 0.443
C -0.793 -0.883 -1.902
H -0.560 -0.740 -2.957
H -0.627 -0.477 2.006
H -2.402 -0.491 0.338
H 1.803 3.011 0.646
H -2.190 0.753 -1.791
C -0.379 -0.313 0.959
C -1.293 0.412 -1.274
C 0.451 -1.386 -1.161
H -1.907 1.161 0.672
C 0.156 -1.585 0.331
C 1.827 2.567 1.640
H -0.538 1.191 -1.401
H -1.569 -1.651 -1.843
N 1.289 -3.636 -2.212
C 0.656 1.646 1.805
O 0.704 0.644 0.903
H 1.784 3.343 2.395
C -1.588 0.227 0.211
H 2.754 2.005 1.728
O -0.218 1.765 2.623
C 0.934 -2.636 -1.751
H 1.249 -0.647 -1.263

Vibrational wavenumbers, cm⁻¹: 47, 61, 70, 90, 139, 145, 226, 238, 270, 346, 363, 424, 466, 476, 525, 548, 606, 649, 673, 790, 836, 869, 901, 910, 946, 963, 989, 1046, 1061, 1066, 1072, 1075, 1111, 1147, 1172, 1229, 1264, 1280, 1302, 1316, 1336, 1366, 1375, 1382, 1390, 1405, 1411, 1418, 1480, 1481, 1488, 1490, 1496, 1507, 1801, 2290, 3034, 3038, 3045, 3052, 3063, 3066, 3094, 3099, 3101, 3108, 3111, 3140, 3183
Zero-point energy: 132.9 kcal/mol
Entropy at 298.15 K (vibrations below 60 cm^-1 counted as 60): 455.1 J/(mol K)
Rotational constants (GHz): 1.795, 0.531, 0.479

C[C@H]([C@H]1CS[C@H]2NCS[C@H]12)[C@]12CCCC[C@@H]1CNC2, C15H26N2S2:

45
C[C@H]([C@H]1CS[C@H]2NCS[C@H]12)[C@]12CCCC[C@@H]1CNC2
N 1.381 2.355 -0.463
H 1.570 -2.514 0.289
C 1.344 -1.839 -0.533
H -1.085 1.669 2.918
H 0.528 -1.870 2.353
C -0.545 0.868 2.409
H 0.636 0.569 4.166
C 1.360 0.341 0.793
H 1.311 1.841 2.257
C -4.024 -1.224 -2.045
C 0.094 -0.060 3.452
C 1.081 -1.077 2.861
H 2.727 0.252 2.441
H -0.665 2.497 0.095
C -2.138 -0.156 -2.780
H 0.401 3.526 1.033
H -1.279 0.337 1.797
H 0.950 1.166 -2.521
H -0.675 -0.585 4.020
H -2.913 -1.795 -3.652
H -4.580 -2.151 -2.149
C 0.443 0.208 -2.546
H 0.809 -2.419 -1.284
H -1.064 -1.855 -2.100
H 1.908 3.200 -0.619
H 2.750 -1.213 1.485
C 0.507 -0.646 -0.059
H -0.753 0.896 -0.899
C 2.257 1.239 -0.060
C 2.090 -0.447 1.891
H -2.535 0.775 -2.369
H 2.291 -1.522 -0.972
C -1.460 -0.933 -1.666
C 0.326 2.549 0.551
H -0.251 -1.049 0.614
S -2.839 -1.352 -0.577
C 0.573 1.432 1.556
S -0.791 0.215 -3.924
H 3.110 1.570 0.546
H 2.654 0.736 -0.944
H -4.702 -0.407 -1.821
H 1.620 -1.561 3.677
N -3.265 -0.933 -3.248
H 1.156 -0.587 -2.755
C -0.312 -0.045 -1.221

Vibrational wavenumbers, cm⁻¹: 29, 50, 70, 110, 124, 139, 177, 189, 200, 216, 244, 255, 269, 281, 313, 315, 357, 377, 400, 415, 432, 445, 467, 494, 509, 525, 557, 570, 609, 632, 653, 707, 732, 797, 814, 818, 843, 854, 856, 859, 881, 916, 933, 944, 950, 955, 974, 984, 1007, 1024, 1044, 1050, 1075, 1078, 1086, 1092, 1106, 1114, 1118, 1128, 1134, 1153, 1158, 1180, 1189, 1197, 1202, 1213, 1221, 1240, 1258, 1260, 1269, 1285, 1292, 1303, 1309, 1317, 1323, 1342, 1355, 1363, 1370, 1372, 1378, 1386, 1389, 1393, 1402, 1419, 1423, 1448, 1471, 1492, 1495, 1500, 1504, 1505, 1507, 1514, 1527, 1530, 1551, 2974, 2982, 3018, 3021, 3027, 3028, 3032, 3037, 3040, 3043, 3053, 3054, 3057, 3072, 3075, 3082, 3085, 3088, 3089, 3110, 3117, 3123, 3155, 3159, 3495, 3576
Zero-point energy: 252.9 kcal/mol
Entropy at 298.15 K (vibrations below 60 cm^-1 counted as 60): 553.8 J/(mol K)
Rotational constants (GHz): 0.510, 0.239, 0.202

C[C@H]([C@H]1CS[C@H]2NCS[C@@H]12)[C@@]12CCCC[C@@H]1CNC2, C15H26N2S2:

45
C[C@H]([C@H]1CS[C@H]2NCS[C@@H]12)[C@@]12CCCC[C@@H]1CNC2
H 1.600 1.037 1.421
C 0.276 -1.292 1.051
C -0.068 0.281 -0.953
C -3.878 1.839 1.439
H -1.227 -2.256 -0.169
H 3.969 0.069 1.013
H 2.981 -2.495 0.752
S -2.120 3.791 -0.323
N -3.091 2.886 2.036
H -0.957 2.818 -2.151
C -1.476 2.402 -1.292
H -4.628 1.465 2.129
H 1.273 -3.845 0.545
H 2.330 1.205 -0.183
N 3.080 -0.405 1.015
H -1.145 3.579 1.867
H -2.291 1.764 -1.634
C 0.966 -0.464 -0.054
H -0.958 -0.351 -1.030
H 0.567 -2.494 -2.094
C -1.851 2.984 1.291
C -0.428 -2.538 0.522
H 1.319 1.161 -2.393
C 1.284 -2.718 -1.298
C 3.095 -1.594 0.146
H 4.034 -1.690 -0.402
H -0.329 0.987 -2.988
C 2.000 0.479 0.571
C -0.538 1.630 -0.361
H -4.349 2.207 0.532
H 2.052 -3.356 -1.744
H -0.611 1.282 1.787
C 1.919 -1.415 -0.823
H -2.872 2.645 2.996
S -2.725 0.466 0.993
C 0.439 0.515 -2.379
H -0.437 -0.684 1.604
H 0.038 -4.329 -0.599
C -1.277 1.580 0.980
H -0.910 -3.058 1.351
H 0.342 2.265 -0.202
H 1.039 -1.595 1.773
H 0.698 -0.419 -2.870
H 2.307 -0.877 -1.688
C 0.555 -3.462 -0.184

Vibrational wavenumbers, cm⁻¹: 46, 51, 82, 104, 122, 142, 159, 172, 198, 201, 222, 248, 256, 279, 330, 341, 368, 380, 396, 415, 426, 464, 496, 501, 536, 578, 602, 604, 629, 648, 666, 692, 705, 778, 796, 802, 817, 817, 856, 864, 878, 896, 926, 933, 956, 963, 977, 978, 987, 1008, 1023, 1034, 1043, 1064, 1071, 1079, 1099, 1108, 1120, 1132, 1141, 1152, 1156, 1169, 1185, 1192, 1202, 1211, 1215, 1242, 1247, 1258, 1283, 1287, 1295, 1300, 1307, 1313, 1323, 1340, 1347, 1356, 1362, 1367, 1374, 1378, 1385, 1393, 1396, 1411, 1416, 1447, 1468, 1484, 1488, 1494, 1495, 1502, 1505, 1510, 1520, 1529, 1538, 2964, 3015, 3016, 3024, 3027, 3032, 3035, 3041, 3045, 3052, 3052, 3056, 3059, 3073, 3075, 3082, 3084, 3090, 3096, 3117, 3121, 3132, 3141, 3156, 3505, 3578
Zero-point energy: 252.6 kcal/mol
Entropy at 298.15 K (vibrations below 60 cm^-1 counted as 60): 553.8 J/(mol K)
Rotational constants (GHz): 0.614, 0.210, 0.193

C[C@H]([C@H]1CS[C@@H]2NCS[C@H]12)[C@]12CCCC[C@H]1CNC2, C15H26N2S2:

45
C[C@H]([C@H]1CS[C@@H]2NCS[C@H]12)[C@]12CCCC[C@H]1CNC2
H -0.778 -3.146 -0.684
H 2.452 2.171 0.537
H 0.660 2.663 1.575
H -1.512 1.839 -1.382
H 4.586 -1.643 0.680
H 5.367 -0.049 0.782
C 2.489 1.139 0.192
C 3.548 1.009 -0.925
H -3.263 -0.308 0.963
H -2.438 -1.524 2.932
C -0.225 2.295 1.058
C -0.031 0.854 0.579
C -1.679 -2.568 1.198
S 2.696 1.322 -2.493
C 4.463 -0.581 0.495
C 1.143 0.715 -0.403
H -3.310 -1.587 -0.845
C 1.051 1.476 -1.721
S 3.065 0.068 1.539
H -3.845 0.450 -1.834
C -2.167 1.152 -0.844
H -2.683 -2.846 0.868
C -2.243 -0.120 1.313
N -2.853 0.273 -1.807
H 0.318 1.053 -2.405
C -1.209 -1.039 -0.776
C -1.364 0.230 0.093
H 0.239 -2.154 0.345
H -0.778 -1.146 2.528
C -1.763 -1.340 2.095
H 0.285 0.271 1.450
H -1.053 2.364 1.762
N 4.149 -0.316 -0.882
H -2.872 1.763 -0.274
C -0.789 -2.288 -0.008
H 1.251 -0.345 -0.646
C -2.554 -1.126 -1.487
H -0.470 -0.843 -1.556
H -1.287 -3.420 1.756
H 0.821 2.530 -1.569
H 3.475 -0.989 -1.231
H -0.439 2.977 0.235
H -2.309 0.747 1.972
H -2.484 -1.722 -2.398
H 4.341 1.741 -0.779

Vibrational wavenumbers, cm⁻¹: 17, 36, 57, 84, 106, 136, 157, 166, 188, 208, 215, 228, 254, 277, 313, 339, 340, 368, 378, 398, 412, 452, 469, 490, 521, 560, 586, 613, 624, 667, 677, 711, 762, 779, 796, 809, 814, 841, 857, 882, 884, 902, 919, 935, 944, 966, 967, 972, 977, 1002, 1025, 1039, 1053, 1065, 1072, 1080, 1100, 1108, 1114, 1128, 1138, 1152, 1166, 1170, 1184, 1201, 1205, 1219, 1224, 1235, 1244, 1258, 1281, 1284, 1295, 1304, 1308, 1315, 1337, 1346, 1354, 1358, 1370, 1376, 1378, 1384, 1395, 1400, 1404, 1410, 1422, 1447, 1467, 1488, 1492, 1493, 1498, 1502, 1509, 1511, 1515, 1533, 1543, 3005, 3012, 3022, 3023, 3028, 3032, 3033, 3040, 3047, 3051, 3061, 3061, 3067, 3068, 3073, 3074, 3075, 3079, 3084, 3090, 3118, 3122, 3127, 3151, 3510, 3580
Zero-point energy: 252.4 kcal/mol
Entropy at 298.15 K (vibrations below 60 cm^-1 counted as 60): 563.5 J/(mol K)
Rotational constants (GHz): 0.503, 0.234, 0.203